## Calculated proton affinities (isolated molecules, 298.15 K, machine-learned potential, ±2 kJ/mol)

### CC(C)C1CCCC(Br)N1

ion formed: atom, proton affinity (kJ/mol)
CC(C)C1CCCC(Br)[NH2+]1: N, 919

### CC(C)C1CCCC(C(=O)O)N1

CC(C)C1CCCC(C(=O)O)[NH2+]1: N, 962